Distorted molecules, calculated positions (Å), displacements from the relaxed shape (Å), forces (eV/Å, ±0.009) and work on the way back, half of force times distance (eV). Atoms in the order of the SMILES, hydrogens last

CC(=O)OCC(=N)P(C)C

atom x y z dx dy dz Fx Fy Fz work
C1 2.70 1.42 2.13 0.00 0.00 0.00 0.25 0.57 0.11 0.00
C2 1.36 0.97 1.65 0.00 0.00 0.00 0.62 7.60 0.05 0.00
O3 0.46 1.68 1.30 0.00 0.00 0.00 -0.90 1.57 -0.41 0.00
O4 1.28 -0.22 1.66 0.01 0.16 0.00 -1.21 -11.31 -0.14 0.91
C5 0.02 -0.90 1.20 0.00 0.00 0.00 0.38 1.34 0.08 0.00
C6 -0.05 -0.95 -0.32 0.00 0.00 0.00 0.19 0.07 0.04 0.00
N7 0.97 -0.92 -1.08 0.00 0.00 0.00 0.00 -0.01 0.07 0.00
P8 -1.74 -1.17 -0.99 0.00 0.00 0.00 -0.06 0.02 0.02 0.00
C9 -2.34 0.55 -0.73 0.00 0.00 0.00 0.02 0.00 -0.01 0.00
C10 -1.38 -1.12 -2.78 0.00 0.00 0.00 0.03 -0.01 0.01 0.00
H11 2.71 2.50 2.20 0.00 0.00 0.00 0.08 0.02 0.02 0.00
H12 2.93 0.97 3.09 0.00 0.00 0.00 -0.01 0.02 -0.01 0.00
H13 3.46 1.09 1.42 0.00 0.00 0.00 0.01 0.01 -0.02 0.00
H14 -0.80 -0.31 1.60 0.00 0.00 0.00 -0.02 -0.06 -0.04 0.00
H15 -0.04 -1.91 1.59 0.00 0.00 0.00 0.59 0.19 0.24 0.00
H16 1.83 -0.84 -0.52 0.00 0.00 0.00 0.02 0.01 -0.06 0.00
H17 -1.67 1.28 -1.17 0.00 0.00 0.00 0.00 -0.01 0.01 0.00
H18 -2.44 0.76 0.34 0.00 0.00 0.00 0.00 0.01 0.01 0.00
H19 -3.33 0.64 -1.18 0.00 0.00 0.00 0.00 -0.02 0.00 0.00
H20 -2.32 -1.03 -3.32 0.00 0.00 0.00 0.00 -0.01 0.01 0.00
H21 -0.89 -2.05 -3.07 0.00 0.00 0.00 0.00 0.00 -0.01 0.00
H22 -0.72 -0.29 -3.02 0.00 0.00 0.00 0.00 0.00 0.00 0.00

Sum of the work: 0.91 eV. Energy above the relaxed shape: 0.79 eV

CN(C)[C@H]1C=C[C@H](F)C=C1

atom x y z dx dy dz Fx Fy Fz work
C1 1.03 -0.79 -1.39 -0.04 0.03 0.02 2.32 -2.40 -1.34 0.10
N2 1.51 -0.05 -0.29 -0.02 0.02 -0.03 1.18 -0.07 2.08 0.04
C3 2.46 -0.86 0.55 0.01 0.01 0.02 -1.28 -0.49 -0.89 0.02
C4 0.43 0.48 0.56 -0.01 -0.01 0.02 -0.62 0.15 -1.86 0.02
C5 -0.21 1.61 -0.22 0.01 0.01 0.00 -1.87 -0.94 0.61 0.01
C6 -1.54 1.69 -0.46 -0.01 0.02 0.00 1.60 -0.83 0.64 0.02
C7 -2.48 0.62 -0.02 0.01 0.01 0.01 0.06 -0.66 -0.86 0.01
F8 -3.50 1.22 0.73 0.00 0.01 -0.01 -0.10 -0.13 0.22 0.00
C9 -1.83 -0.49 0.77 0.03 -0.02 -0.01 -3.40 0.38 -0.21 0.05
C10 -0.56 -0.55 1.02 -0.01 -0.02 -0.01 2.14 1.15 -0.12 0.02
H11 1.93 -1.04 -2.07 0.01 0.03 -0.02 -1.34 0.33 1.04 0.01
H12 0.58 -1.78 -1.11 0.02 -0.02 0.03 -0.09 0.60 -0.25 0.01
H13 0.39 -0.20 -1.98 0.02 0.02 0.01 -1.13 0.60 -0.60 0.01
H14 2.78 -0.29 1.38 -0.03 -0.01 0.00 0.24 0.47 0.49 0.01
H15 2.00 -1.81 0.93 0.00 -0.02 0.02 0.16 0.55 -0.28 0.01
H16 3.31 -1.15 -0.05 0.00 -0.01 0.03 0.18 0.05 -0.18 0.00
H17 0.94 0.92 1.39 0.02 -0.02 -0.03 0.35 0.38 1.06 0.02
H18 0.46 2.35 -0.57 0.02 -0.03 0.01 0.58 0.70 -0.31 0.01
H19 -1.96 2.51 -0.99 -0.01 0.01 0.01 -0.26 0.58 -0.41 0.00
H20 -3.00 0.18 -0.91 0.00 -0.01 -0.02 0.42 0.40 0.77 0.01
H21 -2.54 -1.22 1.19 -0.01 0.01 0.03 0.46 0.24 -0.33 0.01
H22 -0.17 -1.35 1.58 -0.01 0.00 -0.04 0.41 -1.06 0.75 0.02

Sum of the work: 0.39 eV. Energy above the relaxed shape: 0.41 eV

CC(C)/C=C/c1cccs1

atom x y z dx dy dz Fx Fy Fz work
C1 -1.02 2.35 1.91 0.14 0.14 0.14 -2.49 -21.74 -16.42 2.85
C2 0.12 1.86 0.72 0.09 -0.02 -0.15 1.05 9.36 7.63 0.62
C3 0.37 3.10 -0.30 0.05 0.06 -0.22 -9.43 3.02 8.98 1.13
C4 -0.11 0.72 0.13 0.11 0.10 0.03 -4.12 -5.86 -3.93 0.58
C5 0.49 -0.41 0.18 -0.04 0.08 -0.02 5.80 -5.04 1.32 0.33
C6 0.36 -1.62 -0.64 0.04 0.11 -0.11 0.86 -3.94 1.93 0.31
C7 1.02 -2.95 -0.45 -0.06 -0.08 -0.02 2.63 3.91 1.73 0.25
C8 0.54 -3.98 -1.22 -0.08 -0.06 0.05 1.24 -0.30 -0.06 0.04
C9 -0.47 -3.66 -2.02 0.02 -0.09 -0.04 -3.33 2.18 -0.38 0.12
S10 -0.96 -2.06 -1.52 0.02 -0.10 0.13 -2.69 0.38 -3.06 0.24
H11 -1.96 2.28 1.19 0.10 -0.08 0.02 1.19 1.34 0.81 -0.01
H12 -1.07 3.04 2.33 -0.09 -0.09 0.00 -0.19 18.78 11.51 0.84
H13 -1.46 1.42 2.31 -0.10 0.02 -0.16 1.31 0.23 1.26 0.16
H14 0.88 1.73 1.56 -0.03 0.01 0.06 0.45 0.30 -1.98 0.06
H15 0.40 4.05 0.49 -0.10 0.09 0.02 0.46 -2.12 -2.08 0.14
H16 -0.58 3.32 -0.78 -0.04 0.11 -0.05 0.66 -0.46 -1.15 0.01
H17 1.21 2.88 -0.57 0.03 0.04 0.14 8.84 -1.53 -4.77 0.23
H18 -0.99 0.42 -0.43 0.09 -0.21 0.14 -0.93 1.67 -0.72 0.27
H19 1.43 -0.69 0.80 0.05 -0.20 -0.07 -1.27 1.46 -0.59 0.16
H20 2.02 -3.04 0.10 0.08 -0.10 -0.11 -1.67 0.20 -0.65 0.04
H21 1.03 -4.88 -1.32 -0.06 0.01 0.01 0.96 -1.75 0.15 0.04
H22 -1.14 -4.14 -2.73 -0.09 0.02 -0.04 0.67 -0.08 0.48 0.04

Sum of the work: 8.45 eV. Energy above the relaxed shape: 8.00 eV

CS(=O)(=O)/C=C/C(=O)OCBr

atom x y z dx dy dz Fx Fy Fz work
C1 2.08 -2.41 1.17 -0.01 0.00 0.02 1.27 -0.55 0.35 0.00
S2 0.58 -2.42 0.30 0.03 0.03 0.01 -1.57 -2.09 -1.53 0.06
O3 0.82 -2.58 -1.12 0.00 0.00 -0.01 0.20 0.24 1.41 0.01
O4 -0.32 -3.34 0.97 0.00 0.02 0.00 0.84 0.65 -0.33 -0.01
C5 -0.09 -0.87 0.54 0.00 -0.04 -0.04 -0.89 2.16 1.48 0.07
C6 -0.32 -0.02 -0.46 -0.01 -0.01 -0.01 -0.08 -0.25 1.01 0.00
C7 -0.95 1.32 -0.22 -0.03 0.00 -0.02 0.56 -0.77 2.28 0.03
O8 -1.22 1.76 0.87 0.04 0.01 0.00 -0.02 -0.37 -0.65 0.00
O9 -1.07 1.97 -1.34 0.00 -0.02 0.03 -0.13 0.18 -1.87 0.03
C10 -1.60 3.26 -1.27 0.02 -0.01 -0.01 -1.26 0.15 1.23 0.02
Br11 -0.27 4.53 -0.87 -0.01 -0.06 -0.04 0.72 0.67 0.25 0.03
H12 2.47 -3.46 1.04 -0.03 -0.05 -0.01 -0.36 1.17 0.26 0.03
H13 2.75 -1.68 0.69 0.01 0.00 0.00 -0.26 -0.39 0.37 0.00
H14 1.90 -2.18 2.25 -0.01 0.00 0.05 0.12 -0.19 -0.84 0.02
H15 -0.38 -0.59 1.60 -0.02 -0.01 0.01 0.37 -0.42 -1.18 0.01
H16 -0.04 -0.31 -1.44 0.01 -0.02 0.02 0.14 -0.06 -1.01 0.01
H17 -2.00 3.52 -2.22 0.01 -0.02 0.02 -0.23 -0.10 -0.65 0.01
H18 -2.37 3.32 -0.47 -0.01 0.00 0.00 0.58 -0.05 -0.59 0.00

Sum of the work: 0.33 eV. Energy above the relaxed shape: 0.32 eV